# Geometry (computed, isolated molecules, Å, at the energy minimum)

## CO[C@H]1CC[C@@H]2CCC[C@@]2(S(=O)(=O)c2cccc3ncsc23)C1, C17H21NO3S2

44
CO[C@H]1CC[C@@H]2CCC[C@@]2(S(=O)(=O)c2cccc3ncsc23)C1 C17H21NO3S2
C -4.47 0.80 -0.71
O -3.39 0.90 0.18
C -2.13 0.98 -0.47
C -1.91 2.35 -1.11
C -0.47 2.58 -1.58
C 0.47 2.30 -0.42
C 1.96 2.57 -0.51
C 2.54 1.85 0.73
C 1.41 0.93 1.27
C 0.35 0.88 0.16
S 0.86 -0.40 -1.03
O 2.27 -0.27 -1.28
O -0.06 -0.43 -2.13
C 0.66 -1.93 -0.16
C -0.57 -2.56 -0.16
C -0.76 -3.78 0.51
C 0.29 -4.38 1.17
C 1.55 -3.78 1.16
N 2.67 -4.30 1.77
C 3.68 -3.52 1.55
S 3.40 -2.10 0.60
C 1.74 -2.56 0.48
C -1.10 0.66 0.61
H -4.34 -0.03 -1.41
H -4.62 1.72 -1.28
H -5.36 0.62 -0.11
H -2.09 0.21 -1.26
H -2.16 3.10 -0.35
H -2.60 2.49 -1.94
H -0.23 1.95 -2.44
H -0.36 3.62 -1.90
H 0.10 2.91 0.42
H 2.17 3.64 -0.50
H 2.38 2.16 -1.42
H 3.42 1.27 0.47
H 2.83 2.57 1.50
H 1.77 -0.05 1.58
H 0.93 1.38 2.14
H -1.39 -2.10 -0.70
H -1.73 -4.25 0.49
H 0.17 -5.32 1.69
H 4.67 -3.73 1.92
H -1.28 1.35 1.44
H -1.27 -0.34 1.00

Rotational constants (GHz): 0.394, 0.190, 0.146

## O=C(CCl)CC(=O)C(=O)O, C5H5ClO4

15
O=C(CCl)CC(=O)C(=O)O C5H5ClO4
O 0.32 -0.91 1.62
C 0.50 0.14 1.04
C 1.85 0.82 1.08
Cl 1.68 2.58 1.32
C -0.61 0.77 0.22
C -1.36 -0.32 -0.49
O -2.54 -0.54 -0.40
C -0.51 -1.18 -1.43
O 0.66 -0.97 -1.62
O -1.19 -2.15 -2.02
H 2.44 0.41 1.89
H 2.35 0.66 0.13
H -0.20 1.47 -0.51
H -1.29 1.31 0.88
H -2.11 -2.08 -1.70

Rotational constants (GHz): 2.304, 0.599, 0.569